Proton affinities (computed, gas phase, 298.15 K, from a machine-learned potential, ±0.5 kcal/mol)

Brc1c[nH]c(Br)n1:

| ion formed | atom | proton affinity (kcal/mol) |
| --- | --- | --- |
| Brc1c[nH]c(Br)[nH+]1 | N | 216.4 |

Brc1c[nH]c(C2CC2)n1:

| ion formed | atom | proton affinity (kcal/mol) |
| --- | --- | --- |
| Brc1c[nH]c(C2CC2)[nH+]1 | N | 226.4 |

Brc1c[nH]c(Cc2ccccc2)n1:

| ion formed | atom | proton affinity (kcal/mol) |
| --- | --- | --- |
| Brc1c[nH]c(Cc2ccccc2)[nH+]1 | N | 228.8 |